## Conformers, computed (isolated molecules, atoms numbered as in the SMILES, hydrogens last, from a machine-learned potential, ±0.004 eV)

### CSC[C@](N)(C#N)P(C)C

| conformer | shape | energy above the lowest (eV) |
| --- | --- | --- |
| 1 | C1-S2-C3-C4 87°; S2-C3-C4-N5 58°; C3-C4-N5-H16 -173°; C3-C4-P8-C9 179° | 0.000 |
| 2 | C1-S2-C3-C4 -99°; S2-C3-C4-N5 54°; C3-C4-N5-H16 -61°; C3-C4-P8-C9 175° | 0.059 |
| 3 | C1-S2-C3-C4 90°; S2-C3-C4-N5 59°; C3-C4-N5-H16 -58°; C3-C4-P8-C9 60° | 0.060 |
| 4 | C1-S2-C3-C4 -93°; S2-C3-C4-N5 -53°; C3-C4-N5-H16 54°; C3-C4-P8-C9 166° | 0.071 |
| 5 | C1-S2-C3-C4 -100°; S2-C3-C4-N5 56°; C3-C4-N5-H16 -63°; C3-C4-P8-C9 58° | 0.124 |

### CSC[C@](N)(C#N)[S@](C)=O

| conformer | shape | energy above the lowest (eV) |
| --- | --- | --- |
| 1 | C1-S2-C3-C4 -101°; S2-C3-C4-N5 -48°; C3-C4-N5-H16 -79°; C3-C4-S8-C9 161° | 0.000 |
| 2 | C1-S2-C3-C4 94°; S2-C3-C4-N5 60°; C3-C4-N5-H16 49°; C3-C4-S8-C9 164° | 0.027 |
| 3 | C1-S2-C3-C4 -87°; S2-C3-C4-N5 154°; C3-C4-N5-H16 -180°; C3-C4-S8-C9 57° | 0.053 |
| 4 | C1-S2-C3-C4 59°; S2-C3-C4-N5 34°; C3-C4-N5-H16 45°; C3-C4-S8-C9 58° | 0.061 |
| 5 | C1-S2-C3-C4 96°; S2-C3-C4-N5 -49°; C3-C4-N5-H16 -176°; C3-C4-S8-C9 162° | 0.071 |

### C[Si](C)(C)[C@](N)(C#N)CC=O

| conformer | shape | energy above the lowest (eV) |
| --- | --- | --- |
| 1 | C1-Si2-C5-N6 -63°; Si2-C5-N6-H21 -174°; Si2-C5-C9-C10 -179°; C5-C9-C10-O11 3°; hydrogen bond N6-H···O11 2.23 Å | 0.000 |
| 2 | C1-Si2-C5-N6 -71°; Si2-C5-N6-H21 -179°; Si2-C5-C9-C10 64°; C5-C9-C10-O11 -122° | 0.079 |
| 3 | C1-Si2-C5-N6 -177°; Si2-C5-N6-H21 64°; Si2-C5-C9-C10 -179°; C5-C9-C10-O11 1°; hydrogen bond N6-H···O11 2.29 Å | 0.099 |
| 4 | C1-Si2-C5-N6 -55°; Si2-C5-N6-H21 -53°; Si2-C5-C9-C10 -60°; C5-C9-C10-O11 128° | 0.099 |
| 5 | C1-Si2-C5-N6 147°; Si2-C5-N6-H21 -58°; Si2-C5-C9-C10 61°; C5-C9-C10-O11 -10° | 0.106 |

### C[Si](C)(C)[C@](N)(C#N)COc1ccccc1

| conformer | shape | energy above the lowest (eV) |
| --- | --- | --- |
| 1 | C1-Si2-C5-N6 174°; Si2-C5-N6-H26 177°; Si2-C5-C9-O10 -179°; C5-C9-O10-C11 179°; C9-O10-C11-C12 179° | 0.000 |
| 2 | C1-Si2-C5-N6 161°; Si2-C5-N6-H26 -175°; Si2-C5-C9-O10 56°; C5-C9-O10-C11 -178°; C9-O10-C11-C12 1° | 0.027 |
| 3 | C1-Si2-C5-N6 -76°; Si2-C5-N6-H26 -175°; Si2-C5-C9-O10 57°; C5-C9-O10-C11 179°; C9-O10-C11-C12 5° | 0.027 |
| 4 | C1-Si2-C5-N6 -170°; Si2-C5-N6-H26 -54°; Si2-C5-C9-O10 -59°; C5-C9-O10-C11 -178°; C9-O10-C11-C12 -3° | 0.076 |
| 5 | C1-Si2-C5-N6 -175°; Si2-C5-N6-H26 178°; Si2-C5-C9-O10 -177°; C5-C9-O10-C11 176°; C9-O10-C11-C12 2° | 0.080 |

### C[Si](C)(C)[C@](N)(C#N)C[N+](=O)[O-]

| conformer | shape | energy above the lowest (eV) |
| --- | --- | --- |
| 1 | C1-Si2-C5-N6 -65°; Si2-C5-N6-H22 -174°; Si2-C5-C9-N10 176°; C5-C9-N10-O11 9°; hydrogen bond N6-H···O11 2.22 Å | 0.000 |
| 2 | C1-Si2-C5-N6 -175°; Si2-C5-N6-H22 -169°; Si2-C5-C9-N10 -56°; C5-C9-N10-O11 -71° | 0.052 |
| 3 | C1-Si2-C5-N6 -55°; Si2-C5-N6-H22 68°; Si2-C5-C9-N10 -53°; C5-C9-N10-O11 -66°; hydrogen bond N6-H···O11 2.26 Å | 0.103 |
| 4 | C1-Si2-C5-N6 167°; Si2-C5-N6-H22 -171°; Si2-C5-C9-N10 60°; C5-C9-N10-O11 -98° | 0.111 |
| 5 | C1-Si2-C5-N6 -54°; Si2-C5-N6-H22 65°; Si2-C5-C9-N10 -179°; C5-C9-N10-O11 81° | 0.114 |

### C[Si](C)(C)[C@](N)(C#N)Cc1ccc([N+](=O)[O-])cc1

| conformer | shape | energy above the lowest (eV) |
| --- | --- | --- |
| 1 | C1-Si2-C5-N6 56°; Si2-C5-N6-H28 -60°; Si2-C5-C9-C10 -177°; C5-C9-C10-C11 94°; C12-C13-N14-O15 0° | 0.000 |
| 2 | C1-Si2-C5-N6 50°; Si2-C5-N6-H28 -62°; Si2-C5-C9-C10 57°; C5-C9-C10-C11 -110°; C12-C13-N14-O15 2° | 0.051 |
| 3 | C1-Si2-C5-N6 -57°; Si2-C5-N6-H28 -178°; Si2-C5-C9-C10 -177°; C5-C9-C10-C11 -84°; C12-C13-N14-O15 179° | 0.079 |
| 4 | C1-Si2-C5-N6 64°; Si2-C5-N6-H28 -168°; Si2-C5-C9-C10 -51°; C5-C9-C10-C11 -67°; C12-C13-N14-O15 179° | 0.089 |